# Computed conformers of COc1n[nH]c(C(=O)N2OC[C@H](C(=O)O/C=N/O)[C@@H]2C)n1 (isolated molecules, atoms numbered as in the SMILES, hydrogens last, machine-learned potential, ±0.1 kcal/mol)

{"conformer": "1", "shape": "C1-O2-C3-N4 -179°; N5-C6-C7-O8 0°; C6-C7-N9-O10 -174°; C11-C12-C13-O14 -4°; C12-C13-O15-C16 179°", "delta_e_kcal_per_mol": 0.00}
{"conformer": "2", "shape": "C1-O2-C3-N4 180°; N5-C6-C7-O8 4°; C6-C7-N9-O10 22°; C11-C12-C13-O14 -11°; C12-C13-O15-C16 179°", "delta_e_kcal_per_mol": 0.69}
{"conformer": "3", "shape": "C1-O2-C3-N4 180°; N5-C6-C7-O8 0°; C6-C7-N9-O10 -179°; C11-C12-C13-O14 -159°; C12-C13-O15-C16 176°", "delta_e_kcal_per_mol": 0.78}
{"conformer": "4", "shape": "C1-O2-C3-N4 180°; N5-C6-C7-O8 -179°; C6-C7-N9-O10 30°; C11-C12-C13-O14 -14°; C12-C13-O15-C16 178°; hydrogen bond N5-H···O10 2.07 Å", "delta_e_kcal_per_mol": 1.47}